Isomers, calculated (gas phase, 298.15 K, ±0.009 eV)

**C6H9NO**

{"isomer": "C=C/C=C(\\N)C(C)=O", "relative_enthalpy_ev": 0.000}
{"isomer": "C=C/C=C(/N)C(C)=O", "relative_enthalpy_ev": 0.214}

**C4H8BNO2**

{"isomer": "N/C=C/C=C/B(O)O", "relative_enthalpy_ev": 0.000}
{"isomer": "N/C=C\\C=C\\B(O)O", "relative_enthalpy_ev": 0.025}
{"isomer": "N/C=C/C=C\\B(O)O", "relative_enthalpy_ev": 0.048}
{"isomer": "N/C=C\\C=C/B(O)O", "relative_enthalpy_ev": 0.111}

**C8H12N4O2S**

{"isomer": "C[C@@H]1CNc2ncncc2[C@@H]1S(N)(=O)=O", "relative_enthalpy_ev": 0.070}
{"isomer": "C[C@@H]1CNc2ncncc2[C@H]1S(N)(=O)=O", "relative_enthalpy_ev": 0.000}

**C9H12O4**

{"isomer": "C=C/C=C(\\CCO)C(=O)CC(=O)O", "relative_enthalpy_ev": 0.000}
{"isomer": "C=C/C=C(/CCO)C(=O)CC(=O)O", "relative_enthalpy_ev": 0.094}